## Reaction thermochemistry (calculated, isolated molecules, 298.15 K, ±0.6 kcal/mol)

| reaction | reaction enthalpy (kcal/mol) | ΔG (kcal/mol) |
| --- | --- | --- |
| CS(=O)(=O)C=CCF + BrBr -> CS(=O)(=O)C(Br)C(Br)CF | -22.8 | -11.1 |
| CS(=O)(=O)C=CCF + ClCl -> CS(=O)(=O)C=CC(F)Cl + Cl | -28.7 | -28.0 |
| CS(=O)(=O)C=CCF + Cl -> CS(=O)(=O)CC(Cl)CF | -15.1 | -4.0 |
| CS(=O)(=O)C=CCF + Cl -> CS(=O)(=O)C(Cl)CCF | -14.7 | -3.8 |
| CS(=O)(=O)C=CCF + Br -> CS(=O)(=O)CC(Br)CF | -17.1 | -6.0 |
| CS(=O)(=O)C=CCF + C -> C=CS(C)(=O)=O + CCF | 3.7 | 1.9 |
| CS(=O)(=O)C=CCF + C=CC=C -> CS(=O)(=O)C1CC=CCC1CF | -42.4 | -26.9 |
| CS(=O)(=O)C=CCF + O -> CS(=O)(=O)CC(O)CF | -14.9 | -3.0 |
| CS(=O)(=O)C=CCN + Cl -> CS(=O)(=O)CC(Cl)CN | -16.7 | -5.3 |
| CS(=O)(=O)C=CCN + C=CC=C -> CS(=O)(=O)C1CC=CCC1CN | -42.2 | -26.4 |
| CS(=O)(=O)C=CCN + [H][H] -> CS(=O)(=O)CCCN | -31.1 | -21.8 |
| CS(=O)(=O)C=CCN + C -> C=CS(C)(=O)=O + CCN | 6.6 | 4.7 |
| CS(=O)(=O)C=CCN + BrBr -> CS(=O)(=O)C(Br)C(Br)CN | -23.6 | -11.1 |
| CS(=O)(=O)C=CCN + O -> CS(=O)(=O)CC(O)CN | -15.5 | -3.7 |
| CS(=O)(=O)C=CCN + Cl -> CS(=O)(=O)C(Cl)CCN | -14.1 | -3.2 |
| CS(=O)(=O)C=CCN + C -> CC=CS(C)(=O)=O + CN | 4.5 | 2.4 |
| CS(=O)(=O)C=CCS + ClCl -> O=S(=O)(C=CCS)CCl + Cl | -23.3 | -22.6 |
| CS(=O)(=O)C=CCS + BrBr -> CS(=O)(=O)C(Br)C(Br)CS | -25.0 | -12.7 |
| CS(=O)(=O)C=CCS + Cl -> CS(=O)(=O)C(Cl)CCS | -13.4 | -2.0 |
| CS(=O)(=O)C=CCS + Br -> CS(=O)(=O)C(Br)CCS | -16.5 | -5.2 |
| CS(=O)(=O)C=CCS + C -> C=CS(C)(=O)=O + CCS | 5.3 | 3.4 |
| CS(=O)(=O)C=CCS + Cl -> CS(=O)(=O)CC(Cl)CS | -16.7 | -5.2 |
| CS(=O)(=O)C=CCS + [H][H] -> CS(=O)(=O)CCCS | -32.2 | -22.6 |
| CS(=O)(=O)C=CCS + ClCl -> CS(=O)(=O)C=CC(S)Cl + Cl | -26.3 | -25.4 |
| CS(=O)(=O)C=CCS(C)(=O)=O + Cl -> CS(=O)(=O)CCC(Cl)S(C)(=O)=O | -14.3 | -3.5 |
| CS(=O)(=O)C=CCS(C)(=O)=O + Br -> CS(=O)(=O)CC(Br)CS(C)(=O)=O | -15.4 | -4.4 |
| CS(=O)(=O)C=CCS(C)(=O)=O + BrBr -> CS(=O)(=O)CC(Br)C(Br)S(C)(=O)=O | -22.6 | -11.0 |
| CS(=O)(=O)C=CCS(C)(=O)=O + O -> CS(=O)(=O)CC(O)CS(C)(=O)=O | -15.6 | -4.1 |
| CS(=O)(=O)C=CCS(C)(=O)=O + C -> C=CS(C)(=O)=O + CCS(C)(=O)=O | 4.4 | 1.4 |
| CS(=O)(=O)C=CCS(C)(=O)=O + C -> CC=CS(C)(=O)=O + CS(C)(=O)=O | 1.1 | -1.6 |
| CS(=O)(=O)C=CCS(C)(=O)=O + [H][H] -> CS(=O)(=O)CCCS(C)(=O)=O | -32.8 | -23.8 |
| CS(=O)(=O)C=CCS(C)(=O)=O + ClCl -> CS(=O)(=O)CC=CS(=O)(=O)CCl + Cl | -22.8 | -22.1 |
| CS(=O)(=O)CC=CC#N + Br -> CS(=O)(=O)CC(Br)CC#N | -13.6 | -2.6 |
| CS(=O)(=O)CC=CC#N + [H][H] -> CS(=O)(=O)CCCC#N | -28.7 | -19.9 |
| CS(=O)(=O)CC=CC#N + ClCl -> N#CC=CCS(=O)(=O)CCl + Cl | -22.0 | -21.2 |
| CS(=O)(=O)CC=CC#N + C -> C=CCS(C)(=O)=O + CC#N | 3.3 | 1.8 |
| CS(=O)(=O)CC=CC#N + O -> CS(=O)(=O)CC=CC(N)=O | -18.5 | -7.2 |
| CS(=O)(=O)CC=CC#N + C=CC=C -> CS(=O)(=O)CC1CC=CCC1C#N | -38.9 | -24.0 |
| CS(=O)(=O)CC=CC#N + Br -> CS(=O)(=O)CCC(Br)C#N | -10.8 | 0.2 |
| CS(=O)(=O)CC=CC#N + O -> CS(=O)(=O)CC(O)CC#N | -11.8 | -0.1 |
| CS(=O)(=O)CC=CC(F)(F)F + Cl -> CS(=O)(=O)CCC(Cl)C(F)(F)F | -13.9 | -2.4 |
| CS(=O)(=O)CC=CC(F)(F)F + Br -> CS(=O)(=O)CCC(Br)C(F)(F)F | -15.7 | -4.1 |
| CS(=O)(=O)CC=CC(F)(F)F + C=CC=C -> CS(=O)(=O)CC1CC=CCC1C(F)(F)F | -41.8 | -25.9 |
| CS(=O)(=O)CC=CC(F)(F)F + O -> CS(=O)(=O)CCC(O)C(F)(F)F | -12.5 | 0.1 |
| CS(=O)(=O)CC=CC(F)(F)F + BrBr -> CS(=O)(=O)CC(Br)C(Br)C(F)(F)F | -21.7 | -9.3 |
| CS(=O)(=O)CC=CC(F)(F)F + C -> CC=CCS(C)(=O)=O + FC(F)F | 4.1 | 2.1 |
| CS(=O)(=O)CC=CC(F)(F)F + C -> CC=CC(F)(F)F + CS(C)(=O)=O | 0.9 | -1.2 |
| CS(=O)(=O)CC=CC(F)(F)F + Cl -> CS(=O)(=O)CC(Cl)CC(F)(F)F | -14.0 | -2.6 |
| CS(=O)(=O)CC=CCC#N + O -> CS(=O)(=O)CCC(O)CC#N | -13.8 | -1.4 |
| CS(=O)(=O)CC=CCC#N + [H][H] -> CS(=O)(=O)CCCCC#N | -30.8 | -21.4 |
| CS(=O)(=O)CC=CCC#N + Br -> CS(=O)(=O)CC(Br)CCC#N | -15.9 | -4.5 |
| CS(=O)(=O)CC=CCC#N + ClCl -> CS(=O)(=O)CC=CC(Cl)C#N + Cl | -22.9 | -22.4 |
| CS(=O)(=O)CC=CCC#N + C -> CC#N + CC=CCS(C)(=O)=O | -0.7 | -2.3 |
| CS(=O)(=O)CC=CCC#N + O -> CS(=O)(=O)CC=CCC(N)=O | -21.1 | -8.9 |
| CS(=O)(=O)CC=CCC#N + BrBr -> CS(=O)(=O)CC(Br)C(Br)CC#N | -24.8 | -12.4 |
| CS(=O)(=O)CC=CCC#N + C=CC=C -> CS(=O)(=O)CC1CC=CCC1CC#N | -41.1 | -25.2 |
| CS(=O)(=O)CC=CCC(=O)O + [H][H] -> CS(=O)(=O)CCCCC(=O)O | -28.1 | -19.4 |
| CS(=O)(=O)CC=CCC(=O)O + O -> CS(=O)(=O)CCC(O)CC(=O)O | -11.3 | 1.2 |
| CS(=O)(=O)CC=CCC(=O)O + CN -> CNC(=O)CC=CCS(C)(=O)=O + O | -8.0 | -6.8 |
| CS(=O)(=O)CC=CCC(=O)O -> CC=CCS(C)(=O)=O + O=C=O | -7.1 | -18.3 |
| CS(=O)(=O)CC=CCC(=O)O + Cl -> CS(=O)(=O)CCC(Cl)CC(=O)O | -13.6 | -2.1 |
| CS(=O)(=O)CC=CCC(=O)O + ClCl -> O=C(O)CC=CCS(=O)(=O)CCl + Cl | -22.6 | -20.8 |
| CS(=O)(=O)CC=CCC(=O)O + C -> CCC=CCS(C)(=O)=O + O=CO | 9.6 | 7.3 |
| CS(=O)(=O)CC=CCC(=O)O + BrBr -> CS(=O)(=O)CC(Br)C(Br)CC(=O)O | -26.1 | -13.5 |